Tautomers (computed, gas phase, 298.15 K, ±1.5 to 3 kJ/mol)

tautomer A                        tautomer B                        ΔH (A to B) (kJ/mol)  ΔG (A to B) (kJ/mol)  B at equilibrium (%)
CC(=O)NC1CCCCCCC1C=NOC(C)C        C=C(O)NC1CCCCCCC1C=NOC(C)C        117.3                 116.9                 <1
CC(=O)NC1CCCCCCC1C=NOC(C)C        CC(O)=NC1CCCCCCC1C=NOC(C)C        63.0                  64.0                  <1
COc1cn[nH]c1Br                    COc1c[nH]nc1Br                    -5.1                  -4.3                  85
CC(=O)c1cc(C(=O)O)nc(C(F)(F)F)n1  C=C(O)c1cc(C(=O)O)nc(C(F)(F)F)n1  27.4                  30.6                  <1
NC(=O)c1cc2ccc(-c3ccccc3)cc2o1    N=C(O)c1cc2ccc(-c3ccccc3)cc2o1    49.0                  51.6                  <1